# Calculated heats of reaction (gas phase, 298.15 K, ±0.04 eV)

reaction: type, reaction enthalpy (eV)
CSCC(O)CCc1ccccc1 + C = CC(O)CCc1ccccc1 + CSC: exchange of groups with methane, 0.249
CSCC(O)CCc1ccccc1 + O[N+](=O)[O-] = CSCC(O)CCc1ccc([N+](=O)[O-])cc1 + O: nitration of the aromatic ring with nitric acid, -1.358